Computed geometry (isolated molecules, Å, at the energy minimum):

CCn1c(NO)cc(NC)c1NC, C8H16N4O

Rotational constants (GHz): 0.973, 0.635, 0.459

29
C8H16N4O
H -0.0368 -3.1907 1.2046
H -3.7699 -1.2790 1.1259
N 1.6855 2.1001 0.5489
H 0.3493 3.7260 0.9722
C 1.1126 3.4119 0.2528
H -0.2248 -0.1333 -2.8175
H 1.1845 -2.9081 -0.0481
C 0.7146 1.0674 0.6520
C 0.7545 0.3159 -2.6634
H -2.0748 -0.6677 2.8480
H -0.5711 -1.9924 -1.5550
H -0.0941 -4.1024 -0.3106
C -0.9882 -0.2672 1.2612
C -0.2967 0.8605 1.6350
H -0.5113 1.4743 2.4946
H 0.6508 3.3805 -0.7324
H 0.6293 1.4025 -2.6414
C 0.5839 0.0629 -0.2820
H 2.2232 2.1528 1.4029
O -3.3115 -0.4630 1.3414
N -0.4573 -0.7488 0.0877
C 0.1350 -3.1330 0.1312
C -0.7390 -2.0528 -0.4825
N -2.0452 -0.9559 1.8780
H -1.7925 -2.2642 -0.3162
H 1.3885 0.0452 -3.5052
H 1.9073 4.1559 0.2351
H 2.2503 0.2153 -1.2881
N 1.3439 -0.2125 -1.4291

C[C@H]1OCC[C@H]1[Si](C)(C)C, C8H18OSi

Rotational constants (GHz): 1.694, 0.790, 0.690

28
C8H18OSi
H -1.7051 0.8207 -1.6253
H 0.2737 0.8726 1.5737
C 2.7586 -0.1955 0.2321
H 1.4270 2.6369 -0.6846
C -1.5787 0.7543 0.5367
C -1.6669 -0.7468 2.3409
H -2.3342 -1.5821 2.5492
H -0.1513 -0.9491 -2.4098
H -3.2504 0.6209 -0.7917
H 1.5850 -1.2124 -2.5535
H -2.1402 -0.7439 -0.9161
H 2.0035 1.8623 -2.1581
H 0.3637 -1.5023 2.0668
H -1.6012 1.8432 0.6157
H 3.5626 -0.2161 -0.5050
H -1.3366 -0.3160 3.2911
H 2.7435 -1.1654 0.7317
C -0.1648 0.2241 0.8036
Si 1.1145 0.1791 -0.5769
C -2.2000 0.3360 -0.7830
C 1.2095 1.8507 -1.4095
C 0.7578 -1.1491 -1.8441
C -0.4698 -1.1185 1.4805
H 0.6534 -2.1289 -1.3753
O -2.3929 0.2294 1.6000
H 3.0109 0.5597 0.9782
H 0.2774 2.1107 -1.9121
H -0.7490 -1.8746 0.7448

O=S(=O)(N[C@H]1CC[C@H](Cc2ncsn2)S1)[C@]12CCCC[C@H]1CCO2, C15H23N3O3S3

Rotational constants (GHz): 0.422, 0.083, 0.077

47
C15H23N3O3S3
H 3.1762 1.5102 2.6500
H -4.1579 0.4602 -0.8071
S -2.5461 2.2150 -1.0949
C 3.2526 0.1584 -0.3923
H -1.2710 1.8475 1.1720
N -4.7115 -1.0726 -4.5432
C 1.7968 0.3695 1.4185
H 3.7899 -0.7494 -0.6633
C 0.8976 -0.4828 2.3029
S 0.9334 1.9625 1.1173
H 0.5284 0.1479 3.1139
C 3.8150 -0.5574 2.6410
O 1.6370 2.6461 0.0717
C -5.4777 -2.1297 -4.5769
H -4.3406 1.4045 -3.1535
C -0.8745 0.1864 -1.5075
H -2.2145 -0.6392 -0.0477
O 0.7171 2.5857 2.3888
H 0.0390 -0.7926 1.7085
H 4.7419 -0.2449 3.1245
H 4.0920 -1.2846 1.8712
H 0.9457 -2.2163 3.5583
H 3.3784 -2.0877 4.0882
C -4.5569 -0.6928 -3.2336
C -3.7430 0.5229 -2.9120
H 3.0494 0.7408 -1.2886
C 3.2041 0.6701 1.9558
H -5.7621 -2.6363 -5.4859
H 3.9327 2.0431 0.4286
H -2.3914 -1.3824 -1.6345
H 5.0244 0.6922 0.7671
H -0.1607 2.2450 -1.3709
N -0.5395 1.5255 0.5549
H 2.6074 -0.5446 4.4278
C 2.8778 -1.2369 3.6251
C -2.2065 -0.4395 -1.1202
N -5.1509 -1.3981 -2.2945
C 3.9804 0.9875 0.6725
S -5.9745 -2.6224 -3.0238
H -2.8841 0.5487 -3.5834
H -0.8024 0.2936 -2.5914
H 1.8998 -2.3762 2.0908
O 1.9957 -0.2613 0.1795
C -0.8598 1.5738 -0.8783
H -0.0169 -0.3864 -1.1591
C -3.2944 0.5817 -1.4564
C 1.6240 -1.6847 2.8904

O=S(=O)(N[C@H]1CC[C@H](Cc2ncsn2)S1)[C@@]12CCCC[C@H]1CCO2, C15H23N3O3S3

Rotational constants (GHz): 0.590, 0.076, 0.076

47
C15H23N3O3S3
C 1.1970 -0.9987 2.3002
C -0.1913 -1.2909 -4.1519
H 0.0427 1.6452 -4.2647
O 1.0721 2.1077 2.5273
C -0.1670 1.0025 -0.9055
H 2.9110 -1.2352 3.5693
H -2.9398 0.0323 1.2370
H 1.1215 -1.6242 5.1367
H 0.0692 1.2020 4.6557
N -1.0572 -0.6515 -6.3530
H -1.2070 1.0707 -0.5989
H -2.8711 -1.6452 1.8243
H -0.7884 -1.5663 3.7655
N 1.2423 -0.7806 -6.1131
H 1.1879 2.1241 -2.1249
H 1.7360 -0.8542 1.3628
H 0.9591 -2.0631 2.3620
H 1.6214 1.2041 0.1850
O -1.0554 -0.8250 1.3626
H 1.4686 -0.1366 -3.4357
H 1.9716 -0.2442 -8.0159
C 1.2982 -0.5859 4.8402
C -0.8340 -0.4768 3.6358
C -2.2868 -0.1492 3.3232
S -0.4935 -0.2319 -7.8423
H 2.4362 0.4345 3.3275
C 2.0512 -0.5670 3.5038
N 0.6300 1.3863 0.2387
C -2.4047 -0.6634 1.8793
C 0.4017 -0.2293 -3.2298
C -0.0593 0.1277 4.7900
H 1.9306 -0.1428 5.6100
C -0.2694 1.1346 -3.3525
H -0.5949 -0.0278 5.7276
H -1.3529 0.9986 -3.3971
H -2.4802 0.9180 3.3737
C 1.1305 -0.4126 -7.3615
O -1.2589 2.0323 1.6609
S 0.1603 -0.7142 -1.4861
C -0.0185 -0.9059 -5.5853
C 0.1177 1.9047 -2.1047
C -0.1462 -0.2886 2.2897
H 0.3055 -2.2471 -3.9819
S 0.0511 1.4656 1.7587
H -0.4137 2.8489 -1.9924
H -2.9711 -0.6697 3.9905
H -1.2521 -1.4116 -3.9411